One bond to hydrogen stretched or pressed: computed positions (Å) and forces (kcal/mol/Å, ±0.2); atoms in the order of the SMILES, hydrogens last

molecule            bond     relaxed length (Å)  length (Å)  force on H, away from its neighbour (kcal/mol/Å)  energy above the relaxed shape (kcal/mol)
C#C/C=N/C(=O)CCC#C  C10–H17  1.061               0.933       172.8                                             9.8

C#C/C=N/C(=O)CCC#C:

17
positions, forces
C -2.646 3.020 -0.041 0.3 -0.4 0.0
C -1.912 2.127 -0.386 -0.5 0.5 0.0
C -0.998 1.121 -0.826 0.3 -0.4 0.4
N -1.194 -0.114 -0.569 0.0 0.4 -0.1
C -0.236 -1.012 -1.105 -0.5 -0.1 0.2
O 0.036 -1.041 -2.279 0.2 0.0 -0.3
C 0.325 -1.967 -0.082 -0.2 0.0 0.0
C 0.756 -1.254 1.203 0.4 0.8 0.2
C 1.746 -0.212 0.934 1.6 1.9 -0.8
C 2.542 0.649 0.652 -117.8 -124.8 38.6
H -3.306 3.792 0.270 0.0 0.0 0.0
H -0.124 1.458 -1.383 0.0 0.0 -0.3
H 1.160 -2.489 -0.543 0.0 -0.1 -0.1
H -0.455 -2.692 0.156 0.2 0.1 0.0
H 1.171 -1.981 1.900 0.1 -0.2 0.1
H -0.114 -0.804 1.682 0.0 -0.1 0.0
H 3.167 1.311 0.447 115.8 122.6 -37.8